# Acidities, computed (gas phase, 298.15 K, ±0.5 kcal/mol)

## N#CC1CC(C(N)=O)CCC1CO

| ion formed | atom | deprotonation enthalpy (kcal/mol) |
| --- | --- | --- |
| N#CC1CC(C([NH-])=O)CCC1CO | N | 348.5 |
| N#CC1CC(C(N)=O)CCC1C[O-] | O | 362.4 |
| N#C[C-]1CC(C(N)=O)CCC1CO | C | 363.2 |
| N#CC1C[C-](C(N)=O)CCC1CO | C | 363.3 |

## CC(=O)OCNS(=O)(=O)CC=O

| ion formed | atom | deprotonation enthalpy (kcal/mol) |
| --- | --- | --- |
| CC(=O)OC[N-]S(=O)(=O)CC=O | N | 332.0 |
| CC(=O)OCNS(=O)(=O)[CH-]C=O | C | 332.9 |
| [CH2-]C(=O)OCNS(=O)(=O)CC=O | C | 349.3 |

## O=C(O)NOc1ccccc1

| ion formed | atom | deprotonation enthalpy (kcal/mol) |
| --- | --- | --- |
| O=C([O-])NOc1ccccc1 | O | 331.8 |
| O=C(O)[N-]Oc1ccccc1 | N | 338.8 |